## Bond dissociation enthalpy by substituent, calculated (isolated molecules, 298.15 K, from a machine-learned potential, ±2 kJ/mol)

{"substituent": "tert-butyl", "molecule": "CN(C)CCc1cccc(C(C)(C)C)c1", "product": "CN(C)CCc1cc[c]c(C(C)(C)C)c1 + [H]", "bond_dissociation_enthalpy_kj_per_mol": 467}
{"substituent": "cyclopropyl", "molecule": "CN(C)CCc1cccc(C2CC2)c1", "product": "CN(C)CCc1cc[c]c(C2CC2)c1 + [H]", "bond_dissociation_enthalpy_kj_per_mol": 470}
{"substituent": "isopropyl", "molecule": "CC(C)c1cccc(CCN(C)C)c1", "product": "CC(C)c1[c]ccc(CCN(C)C)c1 + [H]", "bond_dissociation_enthalpy_kj_per_mol": 472}
{"substituent": "H", "molecule": "CN(C)CCc1ccccc1", "product": "CN(C)CCc1cc[c]cc1 + [H]", "bond_dissociation_enthalpy_kj_per_mol": 472}
{"substituent": "methoxycarbonyl", "molecule": "COC(=O)c1cccc(CCN(C)C)c1", "product": "COC(=O)c1[c]ccc(CCN(C)C)c1 + [H]", "bond_dissociation_enthalpy_kj_per_mol": 477}
{"substituent": "acetoxy", "molecule": "CC(=O)Oc1cccc(CCN(C)C)c1", "product": "CC(=O)Oc1[c]ccc(CCN(C)C)c1 + [H]", "bond_dissociation_enthalpy_kj_per_mol": 478}
{"substituent": "chloro", "molecule": "CN(C)CCc1cccc(Cl)c1", "product": "CN(C)CCc1cc[c]c(Cl)c1 + [H]", "bond_dissociation_enthalpy_kj_per_mol": 480}
{"substituent": "methylsulfonyl", "molecule": "CN(C)CCc1cccc(S(C)(=O)=O)c1", "product": "CN(C)CCc1cc[c]c(S(C)(=O)=O)c1 + [H]", "bond_dissociation_enthalpy_kj_per_mol": 480}